## Computed heats of reaction (isolated molecules, 298.15 K, ±1 kcal/mol)

reaction: reaction enthalpy (kcal/mol), ΔG (kcal/mol), log10 K
CC(c1ccccc1)c1ccc([N+](=O)[O-])cc1 + C → CCc1ccc([N+](=O)[O-])cc1 + Cc1ccccc1: 3.2, -0.7, 0.5
CC(c1ccccc1)c1ccc([N+](=O)[O-])cc1 + ClCl → O=[N+]([O-])c1ccc(C(CCl)c2ccccc2)cc1 + Cl: -27.9, -27.3, 20.0
CC(c1ccccc1)c1ccc([N+](=O)[O-])cc1 + O[N+](=O)[O-] → CC(c1ccccc1)c1ccc([N+](=O)[O-])cc1[N+](=O)[O-] + O: -25.3, -23.5, 17.2
CC(c1ccccc1)c1ccc([N+](=O)[O-])cc1 + C → CCc1ccccc1 + Cc1ccc([N+](=O)[O-])cc1: 3.2, -0.7, 0.5
CC(c1ccccc1)c1ccc([N+](=O)[O-])cc1 + ClCl → CC(c1ccc([N+](=O)[O-])cc1)c1ccccc1Cl + Cl: -29.9, -28.9, 21.2
CC(c1ccccc1)c1ccc([N+](=O)[O-])cc1 + ClCl → CC(c1ccccc1)c1ccc([N+](=O)[O-])c(Cl)c1 + Cl: -22.4, -21.6, 15.8
CC(c1ccccc1)c1ccc([N+](=O)[O-])cc1 + 3 [H][H] → CC(c1ccccc1)c1ccc(N)cc1 + 2 O: -108.3, -105.3, 77.2
CC(c1ccccc1)c1ccc([N+](=O)[O-])cc1 + O[N+](=O)[O-] → CC(c1ccccc1)c1ccc([N+](=O)[O-])c([N+](=O)[O-])c1 + O: -19.6, -17.7, 13.0